Effects of one substituent (computed, gas phase, 298.15 K, ±0.5 kcal/mol):

Bond dissociation enthalpy

substituent: molecule; product; bond dissociation enthalpy (kcal/mol)
formyl: CC#CCC(Cl)C=O; CC#CC[C](Cl)C=O + [H]; 86.8
methyl: CC#CCC(C)Cl; CC#CC[C](C)Cl + [H]; 97.4
propargyl: C#CCC(Cl)CC#CC; C#CC[C](Cl)CC#CC + [H]; 98.1
H: CC#CCCCl; CC#CC[CH]Cl + [H]; 98.6
hydroxymethyl: CC#CCC(Cl)CO; CC#CC[C](Cl)CO + [H]; 98.8

Deprotonation enthalpy

substituent: molecule; product; deprotonation enthalpy (kcal/mol)
nitro: NC(=O)CCCC[N+](=O)[O-]; NC(=O)CCC[CH-][N+](=O)[O-]; 343.4
formyl: NC(=O)CCCCC=O; NC(=O)CCC[CH-]C=O; 344.7
carboxy: NC(=O)CCCCC(=O)O; NC(=O)CCC[CH-]C(=O)O; 350.9
methoxycarbonyl: COC(=O)CCCCC(N)=O; COC(=O)[CH-]CCCC(N)=O; 355.3
carbamoyl: NC(=O)CCCCC(N)=O; NC(=O)[CH-]CCCC(N)=O; 357.7

Proton affinity

substituent: molecule; product; proton affinity (kcal/mol)
fluoro: CC(=O)Nc1cccc(NCF)c1; CC(=O)Nc1cccc([NH2+]CF)c1; 210.9
H: CNc1cccc(NC(C)=O)c1; C[NH2+]c1cccc(NC(C)=O)c1; 222.1
acetyl: CC(=O)CNc1cccc(NC(C)=O)c1; CC(=O)C[NH2+]c1cccc(NC(C)=O)c1; 223.1
methyl: CCNc1cccc(NC(C)=O)c1; CC[NH2+]c1cccc(NC(C)=O)c1; 224.8
dimethylamino: CC(=O)Nc1cccc(NCN(C)C)c1; CC(=O)Nc1cccc([NH2+]CN(C)C)c1; 226.2